Electron affinities of radicals, computed (isolated molecules, 298.15 K, machine-learned potential, ±0.5 kcal/mol)

radical,anion,electron affinity (kcal/mol)
[C]#CC=CC=CCF,[C-]#CC=CC=CCF,75.4
[O]C(=O)c1csnn1,O=C([O-])c1csnn1,92.2
N#C[C]1CC1=O,N#C[C-]1CC1=O,71.1